Geometry (computed, isolated molecules, Å, at the energy minimum)

24
C11H12O
C -1.7574 -2.2258 -2.4757
C -2.1500 -1.9653 -1.0376
C -1.0819 1.4112 0.4364
C 1.2936 1.7994 1.2011
H -3.0406 -0.0259 -0.5833
C -0.8978 -2.7278 -1.3505
H -2.3376 -2.9403 -3.0392
C -0.0812 2.1543 0.9548
H -0.0972 -0.5007 0.0859
H 2.2206 3.5589 2.0825
H -0.3072 3.1742 1.2382
H 0.0488 -2.2352 -1.1914
C -1.0315 0.0328 -0.0067
O 1.7624 0.5568 0.8808
H -2.9869 -2.5554 -0.6873
C 2.3052 2.5426 1.7404
C 3.0780 0.5256 1.2235
H -0.8966 -3.7878 -1.1491
H 4.4490 1.9589 2.1082
C 3.4647 1.7111 1.7540
C -2.1100 -0.5831 -0.5181
H -2.0453 1.8989 0.3383
H 3.5901 -0.3986 1.0308
H -1.3914 -1.3788 -3.0361
SMILES: C(=C/c1ccco1)/C=C/C1CC1

31
C14H16O
H -1.9800 3.2136 -3.5500
H 3.1261 -5.5947 1.8333
C -2.8891 4.2857 0.0446
H -3.2179 5.3315 -3.1564
H 3.6825 -4.1772 2.7412
H -1.9486 2.4487 0.6560
C -2.2035 3.0927 -0.1729
H 1.2374 -3.7244 3.1119
O -1.2214 1.5617 -1.7782
H 0.0784 1.7558 -0.1660
C -0.1648 -0.2773 -0.7559
C 1.0659 -2.1500 0.2754
H -3.7899 6.0186 -0.8443
C 3.0233 -4.5182 1.9443
H -0.6856 -0.9381 -1.4376
C -0.4022 1.0360 -0.8188
C -2.2443 3.5285 -2.5511
C -1.8770 2.7279 -1.4739
H 0.5673 -2.8451 -0.3964
H 1.2825 -0.1498 0.8539
H 4.1349 -3.1756 0.4792
C 0.7800 -0.8429 0.1853
C 2.0376 -2.7357 1.2304
C -2.9345 4.7091 -2.3196
H 0.8675 -4.5448 1.5815
H 2.8358 -4.1723 -0.2062
C 3.1732 -3.6407 0.6840
C -3.2553 5.0969 -1.0208
C 1.6031 -3.9375 2.1099
H 2.4634 -1.9530 1.8615
H -3.1444 4.5704 1.0553
SMILES: C(/C=C/C1CCC1)=C\Oc1ccccc1

30
C14H16
C -1.3997 -1.1338 2.2111
C 1.8265 2.4921 -2.2986
C -1.9587 -2.3053 2.7337
C 1.5914 1.0257 -1.8481
H -3.6810 -3.5730 2.8587
H -4.1422 0.0082 0.5586
H 3.4274 2.4821 -3.9020
H 1.8536 1.8243 -4.3826
C 0.9133 -0.2502 1.7169
H 1.8943 -0.0492 2.1335
H -1.3491 -2.9474 3.3562
C -3.2722 -2.6579 2.4538
C -3.5282 -0.6511 1.1561
C 2.5460 1.9510 -3.5518
C 2.7567 0.6249 -2.7912
C 1.6949 0.7008 -0.4055
H 0.9515 3.1247 -2.4298
H -5.0856 -2.1026 1.4436
C -2.2111 -0.3024 1.4317
H 2.6624 -0.3116 -3.3362
H -0.1536 -0.2585 -0.1879
C -4.0613 -1.8332 1.6583
H 0.6452 0.6605 -2.2516
H 0.3103 -1.0516 3.5407
H 3.7020 0.6290 -2.2477
H 2.5274 2.9864 -1.6253
C -0.0051 -0.7999 2.5347
H -1.8157 0.6347 1.0661
H 2.6063 1.0208 0.0957
C 0.7544 0.0624 0.3087
SMILES: C(=C/c1ccccc1)/C=C/C1CCC1